**Reaction enthalpies from bond strengths, calculated (gas phase, 298.15 K, bond dissociation enthalpies in kcal/mol, ±0.5 kcal/mol)**

CNC(=O)OCC(C)C + bromine (BrBr) → CC(C)COC(=O)NCBr + hydrogen bromide (Br); broken C-H in CNC(=O)OCC(C)C 93.9, Br-Br in bromine (BrBr) 46.0; formed C-Br in CC(C)COC(=O)NCBr 65.2, H-Br in hydrogen bromide (Br) 87.2; ΔH 139.9 - 152.4 = -12.5 kcal/mol

C=CC(c1cccs1)S(C)=O + hydrogen chloride (Cl) → C=CC(c1cccs1)S(=O)CCl + hydrogen ([H][H]); broken C-H in C=CC(c1cccs1)S(C)=O 101.1, Cl-H in hydrogen chloride (Cl) 103.0; formed C-Cl in C=CC(c1cccs1)S(=O)CCl 80.9, H-H in hydrogen ([H][H]) 104.1; ΔH 204.1 - 185.0 = 19.1 kcal/mol

Cc1ccc(C(C=O)CB(O)O)cc1 + water (O) → Cc1ccc(C(CB(O)O)C(=O)O)cc1 + hydrogen ([H][H]); broken C-H in Cc1ccc(C(C=O)CB(O)O)cc1 90.2, O-H in water (O) 118.6; formed C-O in Cc1ccc(C(CB(O)O)C(=O)O)cc1 109.0, H-H in hydrogen ([H][H]) 104.1; ΔH 208.8 - 213.1 = -4.3 kcal/mol

CC(C)c1cccnc1C(N)=O + water (O) → CC(C)c1cccnc1C(=O)O + ammonia (N); broken C-N in CC(C)c1cccnc1C(N)=O 103.1, O-H in water (O) 118.6; formed C-O in CC(C)c1cccnc1C(=O)O 112.2, N-H in ammonia (N) 107.2; ΔH 221.7 - 219.4 = 2.3 kcal/mol

CC(=O)CNC(=O)NC[N+](=O)[O-] + methane (C) → nitromethane (C[N+](=O)[O-]) + CNC(=O)NCC(C)=O; broken N-C in CC(=O)CNC(=O)NC[N+](=O)[O-] 57.2, C-H in methane (C) 104.7; formed N-C in nitromethane (C[N+](=O)[O-]) 60.5, C-H in CNC(=O)NCC(C)=O 93.7; ΔH 161.9 - 154.2 = 7.7 kcal/mol

O=C(O)c1nc[nH]n1 + ammonia (N) → NC(=O)O + c1nc[nH]n1; broken C-C in O=C(O)c1nc[nH]n1 108.5, N-H in ammonia (N) 107.2; formed C-N in NC(=O)O 104.0, C-H in c1nc[nH]n1 119.0; ΔH 215.7 - 223.0 = -7.3 kcal/mol

C=CCOC=C[N+](=O)[O-] + hydrogen chloride (Cl) → C=CCOC=CCl + O=[NH+][O-]; broken C-N in C=CCOC=C[N+](=O)[O-] 73.1, Cl-H in hydrogen chloride (Cl) 103.0; formed C-Cl in C=CCOC=CCl 93.7, N-H in O=[NH+][O-] 70.4; ΔH 176.1 - 164.1 = 12.0 kcal/mol